Enthalpies of homolysis, computed (gas phase, 298.15 K, ±2 kJ/mol):

O=Cc1cscc1O:

bond: radicals formed; enthalpy of homolysis (kJ/mol)
O-H: [O]c1cscc1C=O + [H] (hydrogen atom); 374.4
C-H: O=[C]c1cscc1O + [H] (hydrogen atom); 388.0
C-C: [CH]=O (formyl radical) + Oc1[c]csc1; 450.3
C-O: O=Cc1[c]csc1 + [OH] (hydroxyl radical); 491.5
C-H: O=Cc1[c]scc1O + [H] (hydrogen atom); 493.9
C-H: O=Cc1cs[c]c1O + [H] (hydrogen atom); 502.5

O=[N+]([O-])c1ccsc1:

C-N: O=[N+][O-] + [c]1ccsc1; 312.5
C-H: O=[N+]([O-])c1[c]csc1 + [H] (hydrogen atom); 494.5
C-H: O=[N+]([O-])c1c[c]sc1 + [H] (hydrogen atom); 495.3
C-H: O=[N+]([O-])c1[c]scc1 + [H] (hydrogen atom); 505.5

O=[N+]([O-])c1cscc1O:

C-N: O=[N+][O-] + Oc1[c]csc1; 329.3
O-H: [O]c1cscc1[N+](=O)[O-] + [H] (hydrogen atom); 390.0
C-O: O=[N+]([O-])c1[c]csc1 + [OH] (hydroxyl radical); 490.0
C-H: O=[N+]([O-])c1cs[c]c1O + [H] (hydrogen atom); 504.0
C-H: O=[N+]([O-])c1[c]scc1O + [H] (hydrogen atom); 504.1

O=[N+]([O-])c1cscc1S:

C-N: O=[N+][O-] + Sc1[c]csc1; 308.5
S-H: O=[N+]([O-])c1cscc1[S] + [H] (hydrogen atom); 348.0
C-S: O=[N+]([O-])c1[c]csc1 + [SH] (sulfanyl radical); 379.8
C-H: O=[N+]([O-])c1cs[c]c1S + [H] (hydrogen atom); 496.6
C-H: O=[N+]([O-])c1[c]scc1S + [H] (hydrogen atom); 503.0